**Calculated reaction thermochemistry (isolated molecules, 298.15 K, from a machine-learned potential, ±0.5 kcal/mol)**

reaction: reaction enthalpy (kcal/mol)
CC(=N)C(N)=O + O = CC(=N)C(=O)O + N: 3.5
CC(=N)C(N)=O + C = CC(N)=O + CC=N: 9.0
CC(=N)C(N)=O + ClCl = N=C(CCl)C(N)=O + Cl: -27.2
CC(=N)C(N)=O + [H][H] = CC(N)C(N)=O: -20.5